## Computed reaction enthalpies from bond strengths (gas phase, 298.15 K, bond dissociation enthalpies in kJ/mol, machine-learned potential, ±2 kJ/mol)

C#CCC#CCC#C + chloromethane (CCl) -> C#CCC#CCC#CC + hydrogen chloride (Cl); broken C-H in C#CCC#CCC#C 559, C-Cl in chloromethane (CCl) 350; formed C-C in C#CCC#CCC#CC 527, H-Cl in hydrogen chloride (Cl) 431; ΔH 909 - 958 = -49 kJ/mol

C#CCC#CCC=C + bromine (BrBr) -> C#CCC#CCBr + C=CBr; broken C-C in C#CCC#CCC=C 374, Br-Br in bromine (BrBr) 192; formed C-Br in C#CCC#CCBr 238, C-Br in C=CBr 334; ΔH 566 - 572 = -6 kJ/mol